Bond lengths and angles, computed (gas phase, atoms numbered as in the SMILES, hydrogens last)

**O=C(/C=C(/O)C(F)F)CF**

| bond | length (Å) |
| --- | --- |
| O1=C2 | 1.219 |
| C2-C3 | 1.460 |
| C3=C4 | 1.344 |
| C4-O5 | 1.340 |
| C4-C6 | 1.513 |
| C6-F7 | 1.369 |
| C6-F8 | 1.351 |
| C2-C9 | 1.517 |
| C9-F10 | 1.380 |

| angle | value (degrees) |
| --- | --- |
| O1-C2-C3 | 125.3 |
| O1-C2-C9 | 117.0 |
| C3-C2-C9 | 117.7 |
| C2-C3-C4 | 123.1 |
| C3-C4-O5 | 120.0 |
| C3-C4-C6 | 124.5 |
| O5-C4-C6 | 115.4 |
| C4-C6-F7 | 107.7 |
| C4-C6-F8 | 109.7 |
| F7-C6-F8 | 106.5 |
| C2-C9-F10 | 112.8 |

**O=C(/C=C(\O)C(F)F)CF**

| bond | length (Å) |
| --- | --- |
| O1=C2 | 1.235 |
| C2-C3 | 1.443 |
| C3=C4 | 1.354 |
| C4-O5 | 1.321 |
| C4-C6 | 1.507 |
| C6-F7 | 1.349 |
| C6-F8 | 1.353 |
| C2-C9 | 1.510 |
| C9-F10 | 1.377 |

| angle | value (degrees) |
| --- | --- |
| O1-C2-C3 | 123.1 |
| O1-C2-C9 | 117.0 |
| C3-C2-C9 | 119.9 |
| C2-C3-C4 | 118.7 |
| C3-C4-O5 | 125.0 |
| C3-C4-C6 | 123.4 |
| O5-C4-C6 | 111.6 |
| C4-C6-F7 | 110.6 |
| C4-C6-F8 | 109.1 |
| F7-C6-F8 | 107.9 |
| C2-C9-F10 | 112.0 |

**C=Cc1cc(Br)cc(C=O)c1**

| bond | length (Å) |
| --- | --- |
| C1=C2 | 1.336 |
| C2-C3 | 1.469 |
| C3:C4 | 1.404 |
| C4:C5 | 1.383 |
| C5-Br6 | 1.888 |
| C5:C7 | 1.390 |
| C7:C8 | 1.390 |
| C8-C9 | 1.481 |
| C9=O10 | 1.209 |
| C8:C11 | 1.394 |
| C11:C3 | 1.392 |

| angle | value (degrees) |
| --- | --- |
| C1-C2-C3 | 126.4 |
| C2-C3-C4 | 122.3 |
| C2-C3-C11 | 119.1 |
| C4-C3-C11 | 118.6 |
| C3-C4-C5 | 120.1 |
| C4-C5-Br6 | 119.3 |
| C4-C5-C7 | 121.4 |
| Br6-C5-C7 | 119.3 |
| C5-C7-C8 | 118.5 |
| C7-C8-C9 | 118.9 |
| C7-C8-C11 | 120.6 |
| C9-C8-C11 | 120.4 |
| C8-C9-O10 | 124.1 |
| C8-C11-C3 | 120.7 |

**O=CCC(=O)OC(=O)CCCO**

| bond | length (Å) |
| --- | --- |
| O1=C2 | 1.206 |
| C2-C3 | 1.518 |
| C3-C4 | 1.505 |
| C4=O5 | 1.189 |
| C4-O6 | 1.404 |
| O6-C7 | 1.359 |
| C7=O8 | 1.204 |
| C7-C9 | 1.500 |
| C9-C10 | 1.531 |
| C10-C11 | 1.516 |
| C11-O12 | 1.420 |

| angle | value (degrees) |
| --- | --- |
| O1-C2-C3 | 122.7 |
| C2-C3-C4 | 113.4 |
| C3-C4-O5 | 125.9 |
| C3-C4-O6 | 114.4 |
| O5-C4-O6 | 119.5 |
| C4-O6-C7 | 114.9 |
| O6-C7-O8 | 121.7 |
| O6-C7-C9 | 112.5 |
| O8-C7-C9 | 125.8 |
| C7-C9-C10 | 113.4 |
| C9-C10-C11 | 113.0 |
| C10-C11-O12 | 107.5 |

**c1ccc2c(c1)C[C@H]1CCNCC[C@H]1CS2**

| bond | length (Å) |
| --- | --- |
| C1:C2 | 1.389 |
| C2:C3 | 1.389 |
| C3:C4 | 1.396 |
| C4:C5 | 1.402 |
| C5:C6 | 1.396 |
| C5-C7 | 1.504 |
| C7-C8 | 1.545 |
| C8-C9 | 1.534 |
| C9-C10 | 1.525 |
| C10-N11 | 1.458 |
| N11-C12 | 1.459 |
| C12-C13 | 1.526 |
| C13-C14 | 1.535 |
| C14-C15 | 1.528 |
| C15-S16 | 1.812 |
| C6:C1 | 1.390 |
| C14-C8 | 1.541 |
| S16-C4 | 1.765 |

| angle | value (degrees) |
| --- | --- |
| C2-C1-C6 | 119.7 |
| C1-C2-C3 | 119.5 |
| C2-C3-C4 | 120.6 |
| C3-C4-C5 | 120.5 |
| C3-C4-S16 | 117.8 |
| C5-C4-S16 | 121.7 |
| C4-C5-C6 | 117.9 |
| C4-C5-C7 | 122.2 |
| C6-C5-C7 | 119.9 |
| C5-C6-C1 | 121.8 |
| C5-C7-C8 | 116.1 |
| C7-C8-C9 | 110.8 |
| C7-C8-C14 | 112.2 |
| C9-C8-C14 | 113.9 |